Computed reaction energies (isolated molecules, 298.15 K, ±3 kJ/mol):

| reaction | type | ΔH (kJ/mol) | ΔG (kJ/mol) | log10 K |
| --- | --- | --- | --- | --- |
| Nc1ncccc1Br + chlorine, ClCl ⇌ Nc1nccc(Cl)c1Br + hydrogen chloride, Cl | chlorination of the aromatic ring | -116 | -114 | 19.9 |
| COC(=O)NC(N)=S + water, O ⇌ methanol, CO + NC(=S)NC(=O)O | hydrolysis of the C(=O)-O bond | 21 | 17 | -3.0 |
| O=C(CF)OO[N+](=O)[O-] + methane, C ⇌ CCF + O=COO[N+](=O)[O-] | exchange of groups with methane | 11 | 4 | -0.7 |
| O=NOCC(=O)O + methylamine, CN ⇌ CNC(=O)CON=O + water, O | condensation of the acid with methylamine | -40 | -38 | 6.7 |
| CN(C)c1nnns1 + chlorine, ClCl ⇌ CN(CCl)c1nnns1 + hydrogen chloride, Cl | chlorination of a saturated carbon | -125 | -121 | 21.3 |
| COCC1CCC=C1O + chlorine, ClCl ⇌ COCC1C(O)=CCC1Cl + hydrogen chloride, Cl | chlorination of a saturated carbon | -129 | -127 | 22.2 |
| NC(C=O)C(=O)NCF + hydrogen, [H][H] ⇌ NC(CO)C(=O)NCF | hydrogenation of the C=O bond | -79 | -42 | 7.3 |